## Electron affinities of radicals (calculated, gas phase, 298.15 K, ±0.02 eV)

radical	anion	electron affinity (eV)
COC(=O)[C](C)c1ccccc1	COC(=O)[C-](C)c1ccccc1	1.820
CC([NH])(O)c1ccc(F)cc1	CC([NH-])(O)c1ccc(F)cc1	1.843
N#C[CH]NC(=O)OCC(=O)O	N#C[CH-]NC(=O)OCC(=O)O	1.968
[CH2]C(=O)NC1CC(OC(C)=O)OC1=O	[CH2-]C(=O)NC1CC(OC(C)=O)OC1=O	1.993
[CH2]S(=O)CC=NO	[CH2-]S(=O)CC=NO	1.996
CS(=O)[CH]C=NO	CS(=O)[CH-]C=NO	2.011
CC(=O)N[C]1CC(OC(C)=O)OC1=O	CC(=O)N[C-]1CC(OC(C)=O)OC1=O	2.026
[CH2]C(=O)c1cccc(CC)c1C	[CH2-]C(=O)c1cccc(CC)c1C	2.068
CS(=O)CC=N[O]	CS(=O)CC=N[O-]	2.201
[CH2]C(=O)CC(=O)C=CCC	[CH2-]C(=O)CC(=O)C=CCC	2.219
[CH2]C(=O)OC1CC(NC(C)=O)C(=O)O1	[CH2-]C(=O)OC1CC(NC(C)=O)C(=O)O1	2.436
N#CCNC(=O)O[CH]C(=O)O	N#CCNC(=O)O[CH-]C(=O)O	2.467
CC(N)([O])c1ccc(F)cc1	CC(N)([O-])c1ccc(F)cc1	2.533
CCC=CC(=O)[CH]C(C)=O	CCC=CC(=O)[CH-]C(C)=O	2.782
CC(=O)[N]C1CC(OC(C)=O)OC1=O	CC(=O)[N-]C1CC(OC(C)=O)OC1=O	3.229
N#CC[N]C(=O)OCC(=O)O	N#CC[N-]C(=O)OCC(=O)O	3.941
N#CCNC(=O)OCC([O])=O	N#CCNC(=O)OCC(=O)[O-]	4.190
[NH]C(=O)n1nnnc1CN	[NH-]C(=O)n1nnnc1CN	4.202